Conformers (calculated, isolated molecules, atoms numbered as in the SMILES, hydrogens last, from a machine-learned potential, ±0.1 kcal/mol)

C=Cc1cc(-c2ccc(OC)cc2)on1:

conformer: shape, ΔE (kcal/mol)
- 1: C1-C2-C3-C4 0°; C4-C5-C6-C7 0°; C8-C9-O10-C11 -179°, 0.00
- 2: C1-C2-C3-C4 0°; C4-C5-C6-C7 0°; C8-C9-O10-C11 0°, 0.18
- 3: C1-C2-C3-C4 179°; C4-C5-C6-C7 0°; C8-C9-O10-C11 -180°, 1.58
- 4: C1-C2-C3-C4 -180°; C4-C5-C6-C7 180°; C8-C9-O10-C11 180°, 1.75

CC(=O)CNc1cccc(C2CC2)c1:

- 1: C1-C2-C4-N5 -170°; C2-C4-N5-C6 -159°; C4-N5-C6-C7 -21°; C9-C10-C11-C12 145°, 0.00
- 2: C1-C2-C4-N5 -170°; C2-C4-N5-C6 -158°; C4-N5-C6-C7 160°; C9-C10-C11-C12 -34°, 0.00
- 3: C1-C2-C4-N5 -170°; C2-C4-N5-C6 -158°; C4-N5-C6-C7 -22°; C9-C10-C11-C12 59°, 0.96
- 4: C1-C2-C4-N5 -169°; C2-C4-N5-C6 -160°; C4-N5-C6-C7 -20°; C9-C10-C11-C12 -110°, 1.02
- 5: C1-C2-C4-N5 176°; C2-C4-N5-C6 157°; C4-N5-C6-C7 -160°; C9-C10-C11-C12 -42°, 1.08

N#C[C@H](CN)c1ccncc1:

- 1: C2-C3-C4-N5 -60°; C3-C4-N5-H15 -59°; C2-C3-C6-C7 25°, 0.00
- 2: C2-C3-C4-N5 61°; C3-C4-N5-H15 171°; C2-C3-C6-C7 26°, 0.41
- 3: C2-C3-C4-N5 175°; C3-C4-N5-H15 75°; C2-C3-C6-C7 -147°, 0.48
- 4: C2-C3-C4-N5 -58°; C3-C4-N5-H15 77°; C2-C3-C6-C7 -153°, 1.23
- 5: C2-C3-C4-N5 -64°; C3-C4-N5-H15 -76°; C2-C3-C6-C7 -157°, 1.35

NC[C@H]1CC[C@@H](C=O)C1:

- 1: H10-N1-C2-C3 71°; N1-C2-C3-C4 -67°; C5-C6-C7-O8 -9°, 0.00
- 2: H10-N1-C2-C3 174°; N1-C2-C3-C4 63°; C5-C6-C7-O8 112°, 0.41
- 3: H10-N1-C2-C3 66°; N1-C2-C3-C4 178°; C5-C6-C7-O8 113°, 0.42
- 4: H10-N1-C2-C3 -70°; N1-C2-C3-C4 -175°; C5-C6-C7-O8 -2°, 0.44
- 5: H10-N1-C2-C3 -66°; N1-C2-C3-C4 -179°; C5-C6-C7-O8 -3°, 0.81